Calculated electron affinities of radicals (isolated molecules, 298.15 K, from a machine-learned potential, ±2 kJ/mol):

radical: anion, electron affinity (kJ/mol)
CC(C)[CH]C(=O)CCN: CC(C)[CH-]C(=O)CCN, 185
CC(C)CC(=O)[CH]CN: CC(C)CC(=O)[CH-]CN, 189
CC(C)CC(=O)CC[NH]: CC(C)CC(=O)CC[NH-], 116
CC(C)[CH]C(=O)CN: CC(C)[CH-]C(=O)CN, 186
CC(C)CC(=O)[CH]N: CC(C)CC(=O)[CH-]N, 113
CC(C)CC(=O)C[NH]: CC(C)CC(=O)C[NH-], 120
CC(C)[CH]C(=O)COO: CC(C)[CH-]C(=O)COO, 237
CC(C)CC(=O)CO[O]: CC(C)CC(=O)CO[O-], 183
CC(C)CC(=O)CP([O])(=O)O: CC(C)CC(=O)CP(=O)([O-])O, 434
CC(C)[CH]C(=O)CS: CC(C)[CH-]C(=O)CS, 208
CC(C)CC(=O)[CH]S: CC(C)CC(=O)[CH-]S, 174
CC(C)CC(=O)C[S]: CC(C)CC(=O)C[S-], 244
CC(C)[CH]C(=O)C[N+](=O)[O-]: CC(C)[CH-]C(=O)C[N+](=O)[O-], 234